## Reaction enthalpies from bond strengths, computed (gas phase, 298.15 K, bond dissociation enthalpies in kcal/mol, machine-learned potential, ±0.5 kcal/mol)

C=Cc1cscc1N(C)C + OO → C=C(O)c1cscc1N(C)C + O: ΔH -70.9 kcal/mol
  broken: C-H in C=Cc1cscc1N(C)C 103.4, O-O in OO 50.1
  formed: C-O in C=C(O)c1cscc1N(C)C 105.8, H-O in O 118.6